Geometry (calculated, isolated molecules, Å, at the energy minimum)

28
C8H16N2O2
C 0.63 -0.01 -1.09
C 0.66 -1.37 -0.40
O -0.52 2.02 -1.26
H 1.66 -2.13 3.50
H -1.46 -0.86 1.30
H 1.40 -3.21 1.37
H 0.58 -3.32 3.71
H -0.50 -0.16 2.60
H 1.58 -0.71 1.41
H -0.22 -1.94 -0.72
O -1.47 1.09 -3.09
H 0.57 -0.12 -2.17
H -1.08 4.18 -2.23
H 1.53 0.57 -0.84
C -0.51 0.98 0.78
H -0.34 -3.06 1.58
H 0.40 1.55 1.03
C -1.06 2.05 -2.50
C 0.65 -1.22 1.11
H -0.06 3.59 -3.55
H -1.82 3.58 -3.74
N -0.57 0.71 -0.65
C -1.01 3.45 -3.03
H 1.54 -1.91 -0.73
C 0.61 -2.58 1.80
N 0.72 -2.43 3.25
H -1.38 1.59 1.04
C -0.53 -0.34 1.53
SMILES: CC(=O)ON1CCC(CN)CC1

32
C10H18F3N
H -0.48 -1.62 2.02
C 0.56 0.07 1.18
H -0.74 -0.64 -1.93
C -0.91 2.66 0.67
C 1.10 -3.58 0.94
H -1.40 0.05 0.35
C 0.88 2.28 -1.00
H -1.10 3.67 0.31
C 0.52 -1.37 1.65
H -1.07 -2.39 -0.25
F 2.02 -3.66 1.90
H -1.65 2.94 -1.86
C -0.05 -2.13 -0.57
H -2.46 1.47 -1.29
H -1.18 1.37 -2.51
F 1.51 -4.33 -0.09
H 1.23 1.69 -1.85
C -0.03 -0.71 -1.10
H 0.29 0.71 2.02
N 0.89 -2.26 0.54
H 1.23 -1.52 2.46
H 1.58 0.32 0.89
H 0.24 -2.83 -1.36
C -1.50 1.89 -1.60
H 0.78 3.31 -1.33
H -1.84 2.29 1.11
H 1.65 2.25 -0.23
F -0.01 -4.20 1.43
C -0.46 1.77 -0.48
H 0.96 -0.50 -1.49
C -0.39 0.30 -0.00
H -0.16 2.72 1.46
SMILES: CC(C)(C)C1CCN(C(F)(F)F)CC1